## Effects of one substituent, computed (isolated molecules, 298.15 K, machine-learned potential, ±2 kJ/mol)

### Bond dissociation enthalpy

substituent: molecule; product; bond dissociation enthalpy (kJ/mol)
H: 3-acetylpyridine (CC(=O)c1cccnc1); CC(=O)c1c[c]cnc1 + [H]; 474.0
dimethylphosphoryl: CC(=O)c1cccnc1P(C)(C)=O; CC(=O)c1c[c]cnc1P(C)(C)=O + [H]; 474.2
isopropyl: CC(=O)c1cccnc1C(C)C; CC(=O)c1c[c]cnc1C(C)C + [H]; 475.1
aminomethyl: CC(=O)c1cccnc1CN; CC(=O)c1c[c]cnc1CN + [H]; 475.1
methyl: CC(=O)c1cccnc1C; CC(=O)c1c[c]cnc1C + [H]; 475.2
cyclobutyl: CC(=O)c1cccnc1C1CCC1; CC(=O)c1c[c]cnc1C1CCC1 + [H]; 475.2
acetyl: CC(=O)c1cccnc1C(C)=O; CC(=O)c1c[c]cnc1C(C)=O + [H]; 475.4
azidocarbonyl: CC(=O)c1cccnc1C(=O)N=[N+]=[N-]; CC(=O)c1c[c]cnc1C(=O)N=[N+]=[N-] + [H]; 475.6
vinyl: C=Cc1ncccc1C(C)=O; C=Cc1nc[c]cc1C(C)=O + [H]; 475.9
4-chlorophenyl: CC(=O)c1cccnc1-c1ccc(Cl)cc1; CC(=O)c1c[c]cnc1-c1ccc(Cl)cc1 + [H]; 476.0
peroxycarboxy: CC(=O)c1cccnc1C(=O)OO; CC(=O)c1c[c]cnc1C(=O)OO + [H]; 476.2
hydroxymethyl: CC(=O)c1cccnc1CO; CC(=O)c1c[c]cnc1CO + [H]; 477.8
acetoxy: CC(=O)Oc1ncccc1C(C)=O; CC(=O)Oc1nc[c]cc1C(C)=O + [H]; 478.8
nitro: CC(=O)c1cccnc1[N+](=O)[O-]; CC(=O)c1c[c]cnc1[N+](=O)[O-] + [H]; 478.8
nitroamino: CC(=O)c1cccnc1N[N+](=O)[O-]; CC(=O)c1c[c]cnc1N[N+](=O)[O-] + [H]; 479.1
methoxy: COc1ncccc1C(C)=O; COc1nc[c]cc1C(C)=O + [H]; 479.9
fluoro: CC(=O)c1cccnc1F; CC(=O)c1c[c]cnc1F + [H]; 480.4

amino: CC(=O)OC1CCN(N)C1; CC(=O)O[C]1CCN(N)C1 + [H]; 410.9
dimethylamino: CC(=O)OC1CCN(N(C)C)C1; CC(=O)O[C]1CCN(N(C)C)C1 + [H]; 411.2
chloro: CC(=O)OC1CCN(Cl)C1; CC(=O)O[C]1CCN(Cl)C1 + [H]; 411.5
ethyl: CCN1CCC(OC(C)=O)C1; CCN1CC[C](OC(C)=O)C1 + [H]; 411.9
tert-butyl: CC(=O)OC1CCN(C(C)(C)C)C1; CC(=O)O[C]1CCN(C(C)(C)C)C1 + [H]; 412.3
mercapto: CC(=O)OC1CCN(S)C1; CC(=O)O[C]1CCN(S)C1 + [H]; 412.4
cyclopropyl: CC(=O)OC1CCN(C2CC2)C1; CC(=O)O[C]1CCN(C2CC2)C1 + [H]; 412.7
hydroxymethyl: CC(=O)OC1CCN(CO)C1; CC(=O)O[C]1CCN(CO)C1 + [H]; 413.0
methyl: CC(=O)OC1CCN(C)C1; CC(=O)O[C]1CCN(C)C1 + [H]; 413.0
benzyl: CC(=O)OC1CCN(Cc2ccccc2)C1; CC(=O)O[C]1CCN(Cc2ccccc2)C1 + [H]; 413.2
methoxy: CON1CCC(OC(C)=O)C1; CON1CC[C](OC(C)=O)C1 + [H]; 413.6
hydroxy: CC(=O)OC1CCN(O)C1; CC(=O)O[C]1CCN(O)C1 + [H]; 413.6
acetoxy: CC(=O)OC1CCN(OC(C)=O)C1; CC(=O)O[C]1CCN(OC(C)=O)C1 + [H]; 413.9
ethynyl: C#CN1CCC(OC(C)=O)C1; C#CN1CC[C](OC(C)=O)C1 + [H]; 414.3
phenyl: CC(=O)OC1CCN(c2ccccc2)C1; CC(=O)O[C]1CCN(c2ccccc2)C1 + [H]; 415.8
cyano: CC(=O)OC1CCN(C#N)C1; CC(=O)O[C]1CCN(C#N)C1 + [H]; 416.3
nitro: CC(=O)OC1CCN([N+](=O)[O-])C1; CC(=O)O[C]1CCN([N+](=O)[O-])C1 + [H]; 416.4
methylsulfonyl: CC(=O)OC1CCN(S(C)(=O)=O)C1; CC(=O)O[C]1CCN(S(C)(=O)=O)C1 + [H]; 417.1
methoxycarbonyl: COC(=O)N1CCC(OC(C)=O)C1; COC(=O)N1CC[C](OC(C)=O)C1 + [H]; 418.2
formyl: CC(=O)OC1CCN(C=O)C1; CC(=O)O[C]1CCN(C=O)C1 + [H]; 419.2

### Loss of hydrogen chloride

substituent: molecule; product; reaction enthalpy (kJ/mol)
carboxy: CC(Cl)C(=O)O; C=CC(=O)O + Cl; 51.8
2-thienyl: CC(Cl)c1cccs1; C=Cc1cccs1 + Cl; 53.3
vinyl: C=CC(C)Cl; C=CC=C + Cl; 54.4
formyl: CC(Cl)C=O; C=CC=O + Cl; 54.4
isopropenyl: C=C(C)C(C)Cl; C=CC(=C)C + Cl; 55.2
nitro: CC(Cl)[N+](=O)[O-]; C=C[N+](=O)[O-] + Cl; 57.6
4-pyridyl: CC(Cl)c1ccncc1; C=Cc1ccncc1 + Cl; 57.9
4-fluorophenyl: CC(Cl)c1ccc(F)cc1; C=Cc1ccc(F)cc1 + Cl; 58.9
4-methoxyphenyl: COc1ccc(C(C)Cl)cc1; C=Cc1ccc(OC)cc1 + Cl; 59.3
4-aminophenyl: CC(Cl)c1ccc(N)cc1; C=Cc1ccc(N)cc1 + Cl; 59.5
acetamido: CC(=O)NC(C)Cl; C=CNC(C)=O + Cl; 62.1
bromo: CC(Cl)Br; C=CBr + Cl; 65.0
trimethylsilyl: CC(Cl)[Si](C)(C)C; C=C[Si](C)(C)C + Cl; 67.8
dihydroxyboryl: CC(Cl)B(O)O; C=CB(O)O + Cl; 68.3
methylsulfonyl: CC(Cl)S(C)(=O)=O; C=CS(C)(=O)=O + Cl; 68.8
hydroxy: CC(O)Cl; C=CO + Cl; 70.5
H: chloroethane (CCCl); C=C + Cl; 71.7
amino: CC(N)Cl; C=CN + Cl; 72.8
methyl: CC(C)Cl; C=CC + Cl; 74.0
phenoxy: CC(Cl)Oc1ccccc1; C=COc1ccccc1 + Cl; 75.8